**Geometry and vibrations (calculated, gas phase, Å, at the energy minimum)**

CC(C)c1cnc(F)nc1, C7H9FN2

Harmonic vibrations (cm^-1): 37, 92, 185, 207, 236, 266, 295, 423, 439, 448, 489, 559, 577, 662, 732, 812, 889, 916, 934, 964, 976, 998, 1057, 1086, 1144, 1180, 1224, 1264, 1311, 1350, 1352, 1358, 1406, 1425, 1439, 1480, 1493, 1500, 1512, 1517, 1617, 1641, 3034, 3035, 3038, 3108, 3113, 3121, 3123, 3168, 3172
Zero-point energy: 96.4 kcal/mol
Entropy at 298.15 K (vibrations below 60 cm^-1 counted as 60): 392.7 J/(mol K)
Rotational constants (GHz): 3.478, 0.754, 0.714

19
C7H9FN2
C 0.441 -0.001 -0.231
C 0.954 0.807 0.780
H -1.104 -1.091 -1.151
C -1.967 0.678 -0.318
C 1.343 -0.322 -1.237
N 2.610 0.103 -1.253
H -2.990 0.312 -0.395
N 2.213 1.247 0.795
H 1.040 -0.945 -2.071
H 0.338 1.118 1.615
H -1.192 -0.810 1.888
C 2.944 0.858 -0.229
F 4.194 1.290 -0.227
H -1.763 1.315 -1.178
H -2.299 -1.766 0.905
H -0.594 -2.219 1.012
H -1.901 1.294 0.580
C -0.984 -0.489 -0.246
C -1.282 -1.377 0.960

CO[C@@H]1C[C@@H](C(=O)c2nc(O)ns2)C[C@@]1(C)[N+](=O)[O-], C10H13N3O5S

Harmonic vibrations (cm^-1): 25, 31, 39, 56, 84, 111, 130, 149, 168, 180, 198, 254, 276, 285, 291, 293, 300, 350, 388, 396, 418, 469, 471, 479, 509, 519, 570, 614, 626, 665, 690, 725, 754, 779, 791, 821, 869, 874, 893, 920, 937, 973, 1024, 1027, 1047, 1063, 1099, 1117, 1167, 1179, 1189, 1205, 1209, 1227, 1236, 1246, 1270, 1278, 1318, 1352, 1356, 1391, 1397, 1407, 1430, 1431, 1479, 1482, 1490, 1493, 1500, 1506, 1511, 1523, 1564, 1594, 1747, 3014, 3030, 3060, 3063, 3072, 3079, 3082, 3136, 3143, 3149, 3152, 3174, 3816
Zero-point energy: 152.8 kcal/mol
Entropy at 298.15 K (vibrations below 60 cm^-1 counted as 60): 567.4 J/(mol K)
Rotational constants (GHz): 0.728, 0.207, 0.199

32
C10H13N3O5S
O 1.615 0.891 -0.713
H -2.702 0.238 -0.656
H -1.990 4.154 1.645
H 3.130 -4.893 -2.452
H -0.678 0.600 3.051
H -1.465 3.844 -0.026
H -2.499 -0.233 1.041
H 1.092 0.512 3.034
O -1.829 2.196 1.176
C 1.922 -3.488 -2.262
N 1.006 -2.868 -1.474
N 1.361 1.316 0.408
C 0.153 -0.810 0.804
C -0.959 -1.030 -0.237
O 2.515 -4.582 -1.780
C 0.559 -1.833 -2.143
S 1.276 -1.672 -3.683
H 0.274 2.060 2.790
C 0.166 0.698 1.108
N 2.204 -3.012 -3.453
H -0.323 3.634 1.319
O -0.913 -0.056 -2.442
C -1.974 0.044 0.126
C 0.224 0.996 2.589
C -1.118 1.271 0.405
H -0.127 -1.332 1.718
H -1.352 -2.044 -0.152
O 1.968 2.217 0.960
H 1.123 -1.186 0.493
C -0.477 -0.877 -1.664
H -0.819 1.719 -0.548
C -1.366 3.527 1.015

CO[C@@H]1C[C@@H](C(=O)c2nc(O)ns2)C[C@]1(C)[N+](=O)[O-], C10H13N3O5S

Harmonic vibrations (cm^-1): 26, 31, 43, 61, 78, 89, 128, 135, 153, 169, 195, 227, 251, 268, 286, 292, 303, 330, 359, 378, 391, 439, 474, 484, 510, 529, 551, 615, 670, 718, 746, 754, 757, 777, 790, 843, 872, 874, 882, 924, 945, 971, 1007, 1021, 1046, 1059, 1100, 1113, 1153, 1172, 1189, 1201, 1207, 1231, 1251, 1263, 1268, 1286, 1303, 1329, 1357, 1389, 1393, 1402, 1428, 1428, 1482, 1488, 1496, 1504, 1508, 1512, 1513, 1516, 1563, 1605, 1742, 3006, 3051, 3058, 3068, 3078, 3087, 3103, 3127, 3133, 3147, 3149, 3158, 3816
Zero-point energy: 152.7 kcal/mol
Entropy at 298.15 K (vibrations below 60 cm^-1 counted as 60): 576.6 J/(mol K)
Rotational constants (GHz): 0.670, 0.179, 0.173

32
C10H13N3O5S
C -0.763 0.151 -0.349
C -1.292 1.533 -0.058
O -1.837 1.868 0.972
H 1.793 0.952 2.288
O 0.303 -2.629 0.027
H 0.041 0.759 2.351
H -1.021 -0.082 -1.380
N -0.539 2.333 -2.289
C 0.791 0.138 -0.223
C -0.056 -1.711 1.041
S -1.503 4.199 -0.885
H -0.021 -4.496 -0.662
H -0.153 -2.222 2.001
N -0.965 4.610 -2.384
H -0.038 4.429 -4.509
H -0.055 -4.354 1.109
C 1.038 -0.646 1.062
H 1.087 -0.392 3.204
H -1.430 -3.775 0.139
O 3.213 -0.983 0.240
C 0.986 0.220 2.311
O 2.566 -2.162 1.938
C -1.289 -0.908 0.637
H 1.231 1.133 -0.187
H 1.225 -0.386 -1.068
H -2.041 -1.552 0.186
C -0.342 -3.877 0.170
C -1.073 2.562 -1.114
H -1.738 -0.423 1.503
N 2.385 -1.327 1.065
O 0.004 3.523 -4.184
C -0.506 3.518 -2.953

CO[C@@H]1C[C@H](C(=O)c2nc(O)ns2)C[C@@]1(C)[N+](=O)[O-], C10H13N3O5S

Harmonic vibrations (cm^-1): 27, 32, 48, 53, 86, 91, 118, 138, 156, 177, 203, 221, 262, 278, 292, 300, 306, 333, 368, 388, 403, 431, 473, 481, 511, 535, 586, 615, 656, 686, 724, 743, 756, 772, 787, 840, 865, 872, 874, 903, 954, 975, 1000, 1037, 1044, 1054, 1076, 1127, 1151, 1181, 1187, 1200, 1207, 1221, 1252, 1256, 1273, 1277, 1323, 1332, 1363, 1379, 1383, 1396, 1419, 1427, 1472, 1481, 1489, 1498, 1505, 1509, 1512, 1522, 1563, 1597, 1745, 3015, 3052, 3056, 3074, 3078, 3086, 3090, 3138, 3139, 3147, 3161, 3169, 3814
Zero-point energy: 152.7 kcal/mol
Entropy at 298.15 K (vibrations below 60 cm^-1 counted as 60): 573.8 J/(mol K)
Rotational constants (GHz): 0.607, 0.215, 0.178

32
C10H13N3O5S
H -1.038 -1.653 0.077
O -1.024 -0.472 3.743
C 1.376 -0.075 -1.226
H 0.091 1.508 2.644
O 2.016 0.942 -1.387
H 0.711 3.587 1.772
H 1.290 -1.610 0.213
C -2.453 0.567 1.516
H -0.321 -3.778 -4.860
H -2.565 1.338 0.759
O -0.563 -2.093 2.386
N 0.406 -2.042 -2.404
H 2.163 0.954 1.006
S 1.411 -0.370 -4.008
C 0.901 -0.597 0.106
H -3.163 -0.235 1.316
C 1.332 0.306 1.273
C 0.647 3.203 0.751
N 0.744 -1.718 -4.675
C 0.072 1.090 1.634
O -0.319 -3.628 -3.909
H -1.083 -0.048 -0.651
C -0.653 -0.643 0.154
H 1.639 -0.299 2.126
N -0.861 -0.933 2.624
C 1.020 -0.885 -2.427
H -2.664 0.994 2.494
C 0.282 -2.457 -3.692
O -0.228 2.093 0.687
C -1.036 0.040 1.459
H 0.224 3.968 0.106
H 1.645 2.948 0.391

ON[C@@]1(B(O)O)CCNC1, C4H11BN2O3

Harmonic vibrations (cm^-1): 43, 53, 142, 170, 219, 254, 272, 301, 336, 393, 413, 510, 570, 600, 632, 685, 717, 746, 850, 867, 883, 920, 949, 962, 994, 1027, 1054, 1071, 1098, 1121, 1145, 1163, 1233, 1263, 1314, 1317, 1330, 1356, 1373, 1417, 1425, 1474, 1480, 1493, 1498, 1510, 3046, 3050, 3056, 3106, 3107, 3123, 3465, 3511, 3781, 3847, 3852
Zero-point energy: 110.9 kcal/mol
Entropy at 298.15 K (vibrations below 60 cm^-1 counted as 60): 413.6 J/(mol K)
Rotational constants (GHz): 1.772, 1.177, 0.887

21
C4H11BN2O3
H -0.665 1.919 1.052
H 0.699 1.327 -2.202
O -1.497 -1.907 0.698
H 2.030 0.200 -0.084
H 1.458 -1.449 0.166
O -0.807 -0.710 2.589
H 0.678 -1.566 -1.934
N 1.104 -0.666 -1.751
C 1.218 -0.496 -0.302
O 0.893 1.322 2.038
C -0.108 0.147 0.225
B -0.836 -0.841 1.236
N 0.211 1.487 0.771
C -0.902 0.410 -1.070
H -1.444 1.356 -1.024
C 0.167 0.376 -2.165
H -1.625 -0.388 -1.231
H -0.230 0.164 -3.156
H 1.717 1.794 1.906
H -1.840 -2.486 1.383
H -0.221 0.006 2.855

CNc1cnc(N(C)C)nn1, C6H11N5

Harmonic vibrations (cm^-1): 61, 72, 122, 141, 149, 178, 192, 212, 270, 362, 377, 412, 430, 494, 518, 568, 597, 657, 750, 808, 844, 949, 982, 1047, 1083, 1087, 1124, 1146, 1153, 1165, 1176, 1244, 1254, 1328, 1357, 1420, 1446, 1450, 1465, 1486, 1490, 1495, 1503, 1511, 1516, 1533, 1563, 1578, 1650, 2994, 3006, 3028, 3102, 3104, 3114, 3144, 3154, 3164, 3173, 3618
Zero-point energy: 114.4 kcal/mol
Entropy at 298.15 K (vibrations below 60 cm^-1 counted as 60): 437.2 J/(mol K)
Rotational constants (GHz): 3.229, 0.626, 0.531

22
C6H11N5
C 1.257 -0.933 -0.832
N 0.069 1.119 -0.863
C -2.227 0.911 1.954
H 2.444 -1.560 -2.326
H 1.580 0.738 -2.193
N -0.365 -0.582 0.753
H -2.650 3.151 0.660
N 2.267 -1.719 -1.349
H -2.455 -0.148 1.913
N 0.573 -1.373 0.206
H -3.142 1.476 2.115
H 1.411 -3.654 -1.143
N -1.647 1.342 0.697
H -1.376 2.987 -0.558
C 1.000 0.352 -1.360
H 3.162 -3.580 -1.462
H -0.947 3.295 1.132
H 2.518 -3.163 0.133
C -1.647 2.774 0.469
C -0.611 0.598 0.193
H -1.549 1.080 2.797
C 2.335 -3.110 -0.936